Calculated electron affinities of radicals (gas phase, 298.15 K, ±2 kJ/mol):

radical,anion,electron affinity (kJ/mol)
[O]CCC=CCC1CC1,[O-]CCC=CCC1CC1,196
[S]CC=CCCc1ccccc1,[S-]CC=CCCc1ccccc1,217
[S]CC=CCS,[S-]CC=CCS,236
[O]CCC=CCCO,[O-]CCC=CCCO,261